## Reaction thermochemistry (calculated, isolated molecules, 298.15 K, from a machine-learned potential, ±0.6 kcal/mol)

reaction	type	reaction enthalpy (kcal/mol)
CC1CCC(N)CC1 + chlorine (ClCl) = CC1CCC(N)C(Cl)C1 + hydrogen chloride (Cl)	chlorination of a saturated carbon	-33.1
CC1CCC(N)CC1 + chlorine (ClCl) = CC1CCC(N)CC1Cl + hydrogen chloride (Cl)	chlorination of a saturated carbon	-31.8
CC(CO)c1cccs1 + nitric acid (O[N+](=O)[O-]) = CC(CO)c1sccc1[N+](=O)[O-] + water (O)	nitration of the aromatic ring with nitric acid	-29.1
CC(CO)c1cccs1 + chlorine (ClCl) = CC(CO)c1ccc(Cl)s1 + hydrogen chloride (Cl)	chlorination of the aromatic ring	-25.9
CC(CO)c1cccs1 + chlorine (ClCl) = CC(Cl)(CO)c1cccs1 + hydrogen chloride (Cl)	chlorination of a saturated carbon	-31.5
CC(CO)c1cccs1 + methane (C) = 1-propanol (CCCO) + 2-methylthiophene (Cc1cccs1)	exchange of groups with methane	5.2
CC(CO)c1cccs1 + chlorine (ClCl) = OCC(CCl)c1cccs1 + hydrogen chloride (Cl)	chlorination of a saturated carbon	-28.1
CC(CO)c1cccs1 = 2-isopropenylthiophene (C=C(C)c1cccs1) + water (O)	loss of water	5.8
CC(CO)c1cccs1 + nitric acid (O[N+](=O)[O-]) = CC(CO)c1ccc([N+](=O)[O-])s1 + water (O)	nitration of the aromatic ring with nitric acid	-27.1
CC(CO)c1cccs1 = CC(C=O)c1cccs1 + hydrogen ([H][H])	loss of hydrogen from the alcohol	18.2
C=COC(C#CC)C=C + hydrogen bromide (Br) = C=CC(C#CC)OCCBr	addition of hydrogen bromide to the C=C bond	-13.5
C=COC(C#CC)C=C + hydrogen chloride (Cl) = C=COC(C#CC)CCCl	addition of hydrogen chloride to the C=C bond	-16.4
C=COC(C#CC)C=C + methane (C) = C#CC(C=C)OC=C + ethane (CC)	exchange of groups with methane	7.6
C=COC(C#CC)C=C + 1,3-butadiene (C=CC=C) = C=COC(C#CC)C1CC=CCC1	Diels-Alder reaction with 1,3-butadiene	-42.1
C=COC(C#CC)C=C + hydrogen ([H][H]) = C=COC(C=C)C=CC	hydrogenation of the C#C bond to C=C	-40.8
C=COC(C#CC)C=C + chlorine (ClCl) = C=COC(Cl)(C#CC)C=C + hydrogen chloride (Cl)	chlorination of a saturated carbon	-29.3
C=COC(C#CC)C=C + bromine (BrBr) = C=CC(C#CC)OC(Br)CBr	addition of bromine to the C=C bond	-29.3
C=COC(C#CC)C=C + water (O) = C=COC(C#CC)CCO	addition of water to the C=C bond	-10.6
C=C[SiH2]CC#CC + hydrogen chloride (Cl) = CC#CC[SiH2]C(C)Cl	addition of hydrogen chloride to the C=C bond	-15.8
C=C[SiH2]CC#CC + bromine (BrBr) = CC#CC[SiH2]C(Br)CBr	addition of bromine to the C=C bond	-28.7
C=C[SiH2]CC#CC + hydrogen bromide (Br) = CC#CC[SiH2]C(C)Br	addition of hydrogen bromide to the C=C bond	-18.7
C=C[SiH2]CC#CC + hydrogen ([H][H]) = CC#CC[SiH2]CC	hydrogenation of the C=C bond	-30.8
C=C[SiH2]CC#CC + hydrogen chloride (Cl) = CC#CC[SiH2]CCCl	addition of hydrogen chloride to the C=C bond	-15.9
C=C[SiH2]CC#CC + chlorine (ClCl) = C=C[SiH2]CC#CCCl + hydrogen chloride (Cl)	chlorination of a saturated carbon	-25.0
C=C[SiH2]CC#CC + hydrogen ([H][H]) = C=C[SiH2]CC=CC	hydrogenation of the C#C bond to C=C	-37.8
C=C[SiH2]CC#CC + chlorine (ClCl) = C=C[SiH2]C(Cl)C#CC + hydrogen chloride (Cl)	chlorination of a saturated carbon	-25.1
CSc1cnsn1 + hydrogen peroxide (OO) = CS(=O)c1cnsn1 + water (O)	oxidation of the sulfur atom with hydrogen peroxide	-46.2
CSc1cnsn1 + nitric acid (O[N+](=O)[O-]) = CSc1nsnc1[N+](=O)[O-] + water (O)	nitration of the aromatic ring with nitric acid	-22.9
CSc1cnsn1 + chlorine (ClCl) = CSc1nsnc1Cl + hydrogen chloride (Cl)	chlorination of the aromatic ring	-27.9
CSc1cnsn1 + chlorine (ClCl) = ClCSc1cnsn1 + hydrogen chloride (Cl)	chlorination of a saturated carbon	-25.0